Enthalpies of isomers (computed, isolated molecules, 298.15 K)

C7H10N2O2 (±0.2 kcal/mol):

isomer: enthalpy above the lowest of these (kcal/mol)
N#C[C@H]1CCC[C@H]([N+](=O)[O-])C1: 0.0
N#C[C@H]1CCC[C@@H]([N+](=O)[O-])C1: 0.5

C3H3FO3 (±0.17 kcal/mol):

O=C(O)[C@H]1O[C@@H]1F: 0.0
O=C(O)[C@H]1O[C@H]1F: 1.2

C9H10BrNO2 (±0.6 kcal/mol):

O=C(NCBr)OCc1ccccc1: 0.0
O=C(NCc1ccccc1)OCBr: 1.1
N[C@H](C(=O)OCBr)c1ccccc1: 10.3
O=CN(CBr)COc1ccccc1: 17.3
N=C(CBr)OCOc1ccccc1: 26.9
COc1ccc(C[C@H](Br)N=O)cc1: 74.1

C6H13O2PSi (±0.2 kcal/mol):

CP(C)[C@H]1C(=O)OC[C@H]1[SiH3]: 0.0
CP(C)[C@H]1C(=O)OC[C@@H]1[SiH3]: 0.2